Vibrations of O=C(N[C@H]1CCNC1)[C@@H]1CCO[C@@H]2CCC[C@H]21, C13H22N2O2, calculated (gas phase, harmonic):

Vibrational wavenumbers, cm⁻¹: 16, 34, 65, 79, 94, 124, 138, 157, 184, 214, 259, 294, 332, 352, 377, 396, 427, 458, 483, 501, 543, 599, 605, 630, 682, 760, 772, 790, 805, 840, 868, 886, 894, 909, 920, 943, 949, 965, 970, 982, 999, 1019, 1030, 1038, 1065, 1078, 1108, 1126, 1131, 1132, 1144, 1157, 1167, 1190, 1202, 1212, 1225, 1231, 1242, 1270, 1281, 1283, 1292, 1305, 1309, 1320, 1330, 1331, 1333, 1346, 1355, 1370, 1372, 1386, 1397, 1403, 1416, 1425, 1487, 1487, 1491, 1494, 1502, 1504, 1506, 1510, 1522, 1558, 1722, 2923, 2974, 3002, 3025, 3035, 3038, 3041, 3044, 3063, 3066, 3073, 3081, 3097, 3102, 3111, 3113, 3114, 3125, 3127, 3128, 3506, 3660
Zero-point energy: 9.519 eV
Entropy at 298.15 K (vibrations below 60 cm^-1 counted as 60): 525.2 J/(mol K)
Rotational constants (GHz): 1.002, 0.249, 0.219